## Computed enthalpies of isomers of C9H15NS (gas phase, 298.15 K, ±0.2 kcal/mol)

| isomer | relative enthalpy (kcal/mol) |
| --- | --- |
| C=CC/C=C\S[C@H](C=C)CN | 0.0 |
| C=CC/C=C/S[C@H](C=C)CN | 0.3 |